Bond lengths and angles (calculated, isolated molecules, atoms numbered as in the SMILES, hydrogens last)

C=CCSC(=O)Cc1ccccc1:

bond: length (Å)
C1=C2: 1.332
C2-C3: 1.492
C3-S4: 1.815
S4-C5: 1.769
C5=O6: 1.207
C5-C7: 1.517
C7-C8: 1.509
C8:C9: 1.395
C9:C10: 1.389
C10:C11: 1.392
C11:C12: 1.390
C12:C13: 1.391
C13:C8: 1.393
C1-H14: 1.080
C1-H15: 1.082
C2-H16: 1.083
C3-H17: 1.089
C3-H18: 1.089
C7-H19: 1.089
C7-H20: 1.090
C9-H21: 1.082
C10-H22: 1.081
C11-H23: 1.081
C12-H24: 1.081
C13-H25: 1.082

angle: value (degrees)
C1-C2-C3: 123.4
C2-C3-S4: 112.0
C3-S4-C5: 99.3
S4-C5-O6: 123.5
S4-C5-C7: 113.2
O6-C5-C7: 123.3
C5-C7-C8: 110.2
C7-C8-C9: 120.2
C7-C8-C13: 120.5
C9-C8-C13: 119.2
C8-C9-C10: 120.3
C9-C10-C11: 120.2
C10-C11-C12: 119.7
C11-C12-C13: 120.0

CC(=O)OC[C@H](F)N=O:

bond: length (Å)
C1-C2: 1.496
C2=O3: 1.203
C2-O4: 1.353
O4-C5: 1.424
C5-C6: 1.513
C6-F7: 1.357
C6-N8: 1.491
N8=O9: 1.202
C1-H10: 1.088
C1-H11: 1.088
C1-H12: 1.084
C5-H13: 1.087
C5-H14: 1.087
C6-H15: 1.091

angle: value (degrees)
C1-C2-O3: 126.1
C1-C2-O4: 110.9
O3-C2-O4: 123.0
C2-O4-C5: 115.1
O4-C5-C6: 111.3
C5-C6-F7: 110.7
C5-C6-N8: 106.6
F7-C6-N8: 112.3
C6-N8-O9: 113.5

CC(C)(C)CC#CCl:

bond: length (Å)
C1-C2: 1.525
C2-C3: 1.526
C2-C4: 1.525
C2-C5: 1.541
C5-C6: 1.462
C6#C7: 1.205
C7-Cl8: 1.640
C1-H9: 1.090
C1-H10: 1.091
C1-H11: 1.090
C3-H12: 1.091
C3-H13: 1.091
C3-H14: 1.090
C4-H15: 1.090
C4-H16: 1.091
C4-H17: 1.091
C5-H18: 1.093
C5-H19: 1.093

angle: value (degrees)
C1-C2-C3: 109.6
C1-C2-C4: 109.9
C1-C2-C5: 109.8
C3-C2-C4: 109.7
C3-C2-C5: 107.7
C4-C2-C5: 110.0
C2-C5-C6: 114.0
C5-C6-C7: 179.1
C6-C7-Cl8: 179.6

NC(=O)/C=C\C(=O)OCc1ccc(F)cc1:

bond: length (Å)
N1-C2: 1.345
C2=O3: 1.222
C2-C4: 1.500
C4=C5: 1.342
C5-C6: 1.479
C6=O7: 1.213
C6-O8: 1.338
O8-C9: 1.449
C9-C10: 1.498
C10:C11: 1.395
C11:C12: 1.389
C12:C13: 1.384
C13-F14: 1.341
C13:C15: 1.383
C15:C16: 1.390
C16:C10: 1.394
N1-H17: 1.003
N1-H18: 1.009
C4-H19: 1.082
C5-H20: 1.081
C9-H21: 1.087
C9-H22: 1.086
C11-H23: 1.082
C12-H24: 1.079
C15-H25: 1.080
C16-H26: 1.081

angle: value (degrees)
N1-C2-O3: 123.4
N1-C2-C4: 119.4
O3-C2-C4: 117.2
C2-C4-C5: 134.9
C4-C5-C6: 130.2
C5-C6-O7: 128.0
C5-C6-O8: 109.1
O7-C6-O8: 122.9
C6-O8-C9: 116.1
O8-C9-C10: 111.3
C9-C10-C11: 119.8
C9-C10-C16: 121.0
C11-C10-C16: 119.2
C10-C11-C12: 120.9

C#C[C@]1(Br)O[C@H]2CC[C@H](N)C[C@H]2[C@H]1P(C)C:

bond: length (Å)
C1#C2: 1.205
C2-C3: 1.458
C3-Br4: 1.997
C3-O5: 1.395
O5-C6: 1.442
C6-C7: 1.514
C7-C8: 1.523
C8-C9: 1.532
C9-N10: 1.465
C9-C11: 1.524
C11-C12: 1.531
C12-C13: 1.537
C13-P14: 1.857
P14-C15: 1.837
P14-C16: 1.841
C13-C3: 1.548
C12-C6: 1.526
C1-H17: 1.062
C6-H18: 1.096
C7-H19: 1.093
C7-H20: 1.090
C8-H21: 1.092
C8-H22: 1.092
C9-H23: 1.091
N10-H24: 1.012
N10-H25: 1.012
C11-H26: 1.090
C11-H27: 1.090
C12-H28: 1.092
C13-H29: 1.096
C15-H30: 1.089
C15-H31: 1.090
C15-H32: 1.091
C16-H33: 1.092
C16-H34: 1.090
C16-H35: 1.090

angle: value (degrees)
C1-C2-C3: 177.4
C2-C3-Br4: 105.1
C2-C3-O5: 111.4
C2-C3-C13: 112.9
Br4-C3-O5: 106.9
Br4-C3-C13: 113.3
O5-C3-C13: 107.2
C3-O5-C6: 109.3
O5-C6-C7: 109.0
O5-C6-C12: 104.0
C7-C6-C12: 116.7
C6-C7-C8: 112.9
C7-C8-C9: 111.4
C8-C9-N10: 115.1

C#C[C@]1(Br)O[C@H]2CC[C@H](N)C[C@H]2[C@@H]1P(C)C:

bond: length (Å)
C1#C2: 1.205
C2-C3: 1.459
C3-Br4: 1.991
C3-O5: 1.396
O5-C6: 1.441
C6-C7: 1.511
C7-C8: 1.523
C8-C9: 1.525
C9-N10: 1.466
C9-C11: 1.523
C11-C12: 1.531
C12-C13: 1.538
C13-P14: 1.862
P14-C15: 1.839
P14-C16: 1.842
C13-C3: 1.562
C12-C6: 1.521
C1-H17: 1.062
C6-H18: 1.095
C7-H19: 1.090
C7-H20: 1.090
C8-H21: 1.092
C8-H22: 1.092
C9-H23: 1.097
N10-H24: 1.012
N10-H25: 1.012
C11-H26: 1.092
C11-H27: 1.094
C12-H28: 1.089
C13-H29: 1.091
C15-H30: 1.092
C15-H31: 1.090
C15-H32: 1.087
C16-H33: 1.090
C16-H34: 1.088
C16-H35: 1.092

angle: value (degrees)
C1-C2-C3: 177.1
C2-C3-Br4: 105.6
C2-C3-O5: 110.0
C2-C3-C13: 116.3
Br4-C3-O5: 107.1
Br4-C3-C13: 109.6
O5-C3-C13: 107.8
C3-O5-C6: 107.8
O5-C6-C7: 109.4
O5-C6-C12: 103.2
C7-C6-C12: 116.3
C6-C7-C8: 112.7
C7-C8-C9: 111.7
C8-C9-N10: 109.7